## Enthalpies of isomers of C3H7NO5S (computed, isolated molecules, 298.15 K, ±0.5 kcal/mol)

isomer: relative enthalpy (kcal/mol)
CNC(=O)COS(=O)(=O)O: 0.0
NCC(=O)COS(=O)(=O)O: 13.7
CS(=O)(=O)OCC[N+](=O)[O-]: 77.1
C[S@@](=O)C(O)(O)C[N+](=O)[O-]: 84.1